## Heats of reaction (computed, gas phase, 298.15 K, ±3 kJ/mol)

reaction	ΔH (kJ/mol)	ΔG (kJ/mol)
c1nncc2c1nnc1nnncc12 + ClCl = Clc1nnnc2nnc3cnncc3c12 + Cl	-114	-111
c1nncc2c1nnc1nnncc12 + O[N+](=O)[O-] = O=[N+]([O-])c1nncc2c1nnc1nnncc12 + O	-77	-73
c1nncc2c1nnc1nnncc12 + ClCl = Clc1nncc2c1nnc1nnncc12 + Cl	-110	-108
c1nncc2c1nnc1nnncc12 + O[N+](=O)[O-] = O=[N+]([O-])c1nncc2nnc3nnncc3c12 + O	-83	-79
CC(C)(C)CC=CC(=O)CC(F)(F)F + NO = CC(C)(C)CC=CC(CC(F)(F)F)=NO + O	-54	-46
CC(C)(C)CC=CC(=O)CC(F)(F)F + Br = CC(C)(C)CCC(Br)C(=O)CC(F)(F)F	-53	-8
CC(C)(C)CC=CC(=O)CC(F)(F)F + ClCl = CC(C)(CCl)CC=CC(=O)CC(F)(F)F + Cl	-118	-116
CC(C)(C)CC=CC(=O)CC(F)(F)F + C = CC=CCC(C)(C)C + O=CCC(F)(F)F	48	32
CC(C)(C)CC=CC(=O)CC(F)(F)F + O = CC(C)(C)CC=CC(O)(O)CC(F)(F)F	-14	35
CC(C)(C)CC=CC(=O)CC(F)(F)F + O = CC(C)(C)CCC(O)C(=O)CC(F)(F)F	-34	16
CC(C)(C)CC=CC(=O)CC(F)(F)F + C#N = CC(C)(C)CC=CC(O)(C#N)CC(F)(F)F	-28	19
CC(C)(C)CC=CC(=O)CC(F)(F)F + Cl = CC(C)(C)CC(Cl)CC(=O)CC(F)(F)F	-46	0
OCC1CCN(S)C1 + C = CC1CCN(S)C1 + CO	26	18
OCC1CCN(S)C1 + ClCl = OCC1CCN(S)C1Cl + Cl	-151	-146
OCC1CCN(S)C1 = C=C1CCN(S)C1 + O	33	-14
OCC1CCN(S)C1 + ClCl = OCC1(Cl)CCN(S)C1 + Cl	-136	-132
OCC1CCN(S)C1 = O=CC1CCN(S)C1 + [H][H]	74	37